## Conformers (calculated, gas phase, atoms numbered as in the SMILES, hydrogens last, from a machine-learned potential, ±0.1 kcal/mol)

### O=CC[SiH2][N+](=O)[O-]

conformer	shape	relative energy (kcal/mol)
1	O1-C2-C3-Si4 0°; C2-C3-Si4-N5 180°; C3-Si4-N5-O6 1°	0.00
2	O1-C2-C3-Si4 -81°; C2-C3-Si4-N5 -64°; C3-Si4-N5-O6 0°	0.53
3	O1-C2-C3-Si4 7°; C2-C3-Si4-N5 61°; C3-Si4-N5-O6 -159°	0.90
4	O1-C2-C3-Si4 -86°; C2-C3-Si4-N5 -169°; C3-Si4-N5-O6 -139°	1.77
5	O1-C2-C3-Si4 -118°; C2-C3-Si4-N5 54°; C3-Si4-N5-O6 -60°	2.47

12
O=CC[SiH2][N+](=O)[O-] conformer 1, 0.00 kcal/mol
O 0.988 2.255 -0.264
C 0.383 1.904 0.728
C -0.195 0.527 0.820
Si 0.246 -0.330 -0.777
N -0.474 -2.031 -0.630
O -1.110 -2.348 0.377
O -0.273 -2.781 -1.585
H 0.251 2.594 1.574
H -1.275 0.576 0.976
H 0.204 0.002 1.692
H -0.420 0.214 -1.960
H 1.676 -0.583 -0.951

12
O=CC[SiH2][N+](=O)[O-] conformer 2, 0.53 kcal/mol
O -1.320 2.239 0.281
C -0.571 1.470 0.834
C 0.676 0.939 0.179
Si 0.293 -0.471 -0.971
N -0.368 -1.839 0.078
O -0.470 -1.675 1.295
O -0.679 -2.870 -0.514
H -0.782 1.097 1.847
H 1.117 1.732 -0.429
H 1.398 0.599 0.921
H 1.488 -1.040 -1.601
H -0.783 -0.180 -1.920

12
O=CC[SiH2][N+](=O)[O-] conformer 3, 0.90 kcal/mol
O -1.250 -1.544 -0.337
C -0.761 -0.939 -1.262
C -0.142 0.421 -1.092
Si -0.089 0.867 0.715
N 0.961 -0.411 1.527
O 0.832 -0.576 2.737
O 1.787 -0.999 0.827
H -0.756 -1.372 -2.275
H -0.724 1.151 -1.663
H 0.861 0.424 -1.522
H -1.380 0.869 1.399
H 0.662 2.108 0.946

12
O=CC[SiH2][N+](=O)[O-] conformer 4, 1.77 kcal/mol
O -2.528 -1.027 1.008
C -1.473 -1.392 0.549
C -0.189 -0.634 0.717
Si -0.031 0.653 -0.621
N 1.697 1.293 -0.516
O 1.897 2.497 -0.651
O 2.582 0.451 -0.349
H -1.414 -2.311 -0.060
H 0.674 -1.296 0.644
H -0.191 -0.123 1.680
H -0.912 1.806 -0.430
H -0.113 0.085 -1.971

### C#CCC(=O)c1cccc(CC)c1

conformer	shape	relative energy (kcal/mol)
1	C2-C3-C4-O5 115°; C3-C4-C6-C7 177°; C9-C10-C11-C12 -94°	0.00
2	C2-C3-C4-O5 -113°; C3-C4-C6-C7 1°; C9-C10-C11-C12 -88°	0.06
3	C2-C3-C4-O5 -113°; C3-C4-C6-C7 2°; C9-C10-C11-C12 91°	0.07
4	C2-C3-C4-O5 -114°; C3-C4-C6-C7 -179°; C9-C10-C11-C12 -91°	0.12

### Cl[C@H]1NC[C@H]2SC[C@@H](CCBr)CN[C@H]12

conformer	shape	relative energy (kcal/mol)
1	C7-C8-C9-C10 -180°; C8-C9-C10-Br11 61°	0.00
2	C7-C8-C9-C10 -52°; C8-C9-C10-Br11 -59°	0.83
3	C7-C8-C9-C10 -71°; C8-C9-C10-Br11 -180°	0.93
4	C7-C8-C9-C10 -175°; C8-C9-C10-Br11 175°	1.07
5	C7-C8-C9-C10 -56°; C8-C9-C10-Br11 -61°	1.51

### N#CN1CCO[C@H](Cl)C1

conformer	shape	relative energy (kcal/mol)
1	differs in other angles	0.00
2	differs in other angles	0.51
3	differs in other angles	1.78
4	differs in other angles	4.13

16
N#CN1CCO[C@H](Cl)C1 conformer 1, 0.00 kcal/mol
N 1.978 0.790 -2.760
C 1.347 0.478 -1.836
N 0.640 0.087 -0.767
C 0.908 0.809 0.479
C 0.295 0.019 1.613
O -1.100 -0.187 1.394
C -1.383 -0.836 0.206
Cl -0.832 -2.557 0.241
C -0.784 -0.133 -0.997
H 1.984 0.888 0.612
H 0.477 1.816 0.441
H 0.367 0.567 2.548
H 0.792 -0.946 1.714
H -2.464 -0.883 0.123
H -1.310 0.822 -1.117
H -0.916 -0.733 -1.892

16
N#CN1CCO[C@H](Cl)C1 conformer 2, 0.51 kcal/mol
N 0.999 -2.611 1.444
C 0.970 -1.552 0.966
N 1.007 -0.309 0.466
C 0.236 0.714 1.178
C -1.178 0.772 0.641
O -1.165 0.988 -0.772
C -0.475 0.019 -1.481
Cl -1.325 -1.575 -1.420
C 0.953 -0.150 -0.982
H 0.736 1.670 1.016
H 0.245 0.486 2.241
H -1.726 1.613 1.058
H -1.712 -0.154 0.862
H -0.494 0.321 -2.523
H 1.496 0.763 -1.233
H 1.434 -0.997 -1.461

16
N#CN1CCO[C@H](Cl)C1 conformer 3, 1.78 kcal/mol
N -3.007 1.591 0.830
C -2.040 1.004 0.564
N -0.947 0.288 0.261
C 0.084 0.221 1.302
C 1.058 -0.869 0.915
O 1.607 -0.620 -0.374
C 0.596 -0.603 -1.343
Cl 1.366 -0.347 -2.910
C -0.394 0.513 -1.079
H -0.395 -0.013 2.251
H 0.607 1.178 1.390
H 1.901 -0.895 1.601
H 0.554 -1.841 0.923
H 0.087 -1.569 -1.382
H -1.202 0.487 -1.805
H 0.127 1.473 -1.143

16
N#CN1CCO[C@H](Cl)C1 conformer 4, 4.13 kcal/mol
N -1.812 -1.609 -2.563
C -1.283 -1.076 -1.675
N -0.706 -0.466 -0.638
C -0.743 1.002 -0.618
C 0.187 1.470 0.494
O 0.053 0.607 1.614
C 0.588 -0.646 1.378
Cl 2.328 -0.723 1.868
C 0.509 -1.055 -0.092
H -1.766 1.314 -0.420
H -0.423 1.424 -1.575
H -0.088 2.464 0.829
H 1.228 1.492 0.166
H 0.074 -1.341 2.033
H 0.452 -2.137 -0.172
H 1.400 -0.719 -0.628

### C=C[C@H](CN)O/C=C/C#N

conformer	shape	relative energy (kcal/mol)
1	C1-C2-C3-C4 -110°; C2-C3-C4-N5 177°; C3-C4-N5-H17 68°; C2-C3-O6-C7 -77°; C3-O6-C7-C8 1°	0.00
2	C1-C2-C3-C4 -109°; C2-C3-C4-N5 180°; C3-C4-N5-H17 -63°; C2-C3-O6-C7 -77°; C3-O6-C7-C8 2°	0.07
3	C1-C2-C3-C4 -121°; C2-C3-C4-N5 177°; C3-C4-N5-H17 67°; C2-C3-O6-C7 -72°; C3-O6-C7-C8 179°	0.35
4	C1-C2-C3-C4 -120°; C2-C3-C4-N5 -179°; C3-C4-N5-H17 -64°; C2-C3-O6-C7 -70°; C3-O6-C7-C8 178°	0.53
5	C1-C2-C3-C4 -108°; C2-C3-C4-N5 72°; C3-C4-N5-H17 -69°; C2-C3-O6-C7 -158°; C3-O6-C7-C8 -1°	1.08

### C=C[C@H](CN)O/C=C\C#N

conformer	shape	relative energy (kcal/mol)
1	C1-C2-C3-C4 -119°; C2-C3-C4-N5 -179°; C3-C4-N5-H17 57°; C2-C3-O6-C7 -68°; C3-O6-C7-C8 -176°	0.00
2	C1-C2-C3-C4 126°; C2-C3-C4-N5 73°; C3-C4-N5-H17 -164°; C2-C3-O6-C7 -157°; C3-O6-C7-C8 -3°	0.14
3	C1-C2-C3-C4 -113°; C2-C3-C4-N5 -179°; C3-C4-N5-H17 56°; C2-C3-O6-C7 -78°; C3-O6-C7-C8 -12°	0.37
4	C1-C2-C3-C4 -112°; C2-C3-C4-N5 66°; C3-C4-N5-H17 -70°; C2-C3-O6-C7 -67°; C3-O6-C7-C8 -178°	0.56